**Conformers, calculated (isolated molecules, atoms numbered as in the SMILES, hydrogens last, ±0.1 kcal/mol)**

Cc1nc(N)[nH]c1S(N)(=O)=O

{"conformer": "1", "shape": "N3-C4-N5-H15 -141°; N6-C7-S8-N9 80°; C7-S8-N9-H18 -139°", "energy_above_the_lowest_kcal_per_mol": 0.00}
{"conformer": "2", "shape": "N3-C4-N5-H15 140°; N6-C7-S8-N9 -118°; C7-S8-N9-H18 89°", "energy_above_the_lowest_kcal_per_mol": 0.57}

CO/N=C/n1cc(C#Cn2nnc(C)n2)c(/C=N/O)c1Br

{"conformer": "1", "shape": "C1-O2-N3-C4 178°; N3-C4-N5-C6 -2°; C7-C16-C17-N18 2°; C17-N18-O19-H31 -179°", "energy_above_the_lowest_kcal_per_mol": 0.00}
{"conformer": "2", "shape": "C1-O2-N3-C4 -179°; N3-C4-N5-C6 0°; C7-C16-C17-N18 -1°; C17-N18-O19-H31 180°", "energy_above_the_lowest_kcal_per_mol": 0.34}
{"conformer": "3", "shape": "C1-O2-N3-C4 -179°; N3-C4-N5-C6 0°; C7-C16-C17-N18 1°; C17-N18-O19-H31 180°", "energy_above_the_lowest_kcal_per_mol": 0.36}
{"conformer": "4", "shape": "C1-O2-N3-C4 180°; N3-C4-N5-C6 0°; C7-C16-C17-N18 -180°; C17-N18-O19-H31 -180°", "energy_above_the_lowest_kcal_per_mol": 0.70}
{"conformer": "5", "shape": "C1-O2-N3-C4 180°; N3-C4-N5-C6 -1°; C7-C16-C17-N18 179°; C17-N18-O19-H31 180°", "energy_above_the_lowest_kcal_per_mol": 0.74}